One bond to hydrogen stretched or pressed: computed positions (Å) and forces (eV/Å, ±0.009); atoms in the order of the SMILES, hydrogens last

molecule	bond	relaxed length (Å)	length (Å)	force on H, away from its neighbour (eV/Å)	energy above the relaxed shape (eV)
O=N[C@H](Cc1cccs1)C(F)(F)F	C4–H16	1.090	1.004	3.721	0.149
C=C[C@H](O/C=C\CCl)c1ccc(C(F)(F)F)cc1	C5–H23	1.084	1.193	-2.715	0.162
NC[C@H](Br)CO	N1–H7	1.011	0.931	4.591	0.169
CN(/C=C\N)Cc1ccncc1	N5–H18	1.011	0.890	8.002	0.424
COC(=O)C/N=C(\C)OC	C8–H18	1.086	0.956	6.489	0.371
C#CC[C@H](C=C)S/C=C\Cl	C9–H19	1.077	1.185	-2.837	0.169

# O=N[C@H](Cc1cccs1)C(F)(F)F

19
positions, forces
O -2.212 -0.797 0.624 0.000 -0.010 0.005
N -2.064 -0.024 -0.287 0.017 0.009 -0.005
C -0.907 -0.384 -1.163 0.009 -0.105 0.010
C 0.242 0.571 -0.814 1.224 -3.280 0.014
C 0.840 0.274 0.523 0.034 -0.066 -0.023
C 0.537 0.848 1.726 0.009 -0.001 0.014
C 1.270 0.286 2.808 -0.006 0.016 -0.007
C 2.113 -0.707 2.402 0.003 0.002 0.018
S 2.023 -0.960 0.713 -0.002 -0.004 -0.004
C -1.355 -0.214 -2.599 0.019 -0.014 0.002
F -2.434 -0.955 -2.852 -0.016 -0.008 -0.007
F -1.654 1.052 -2.889 0.001 0.017 0.008
F -0.390 -0.604 -3.437 0.006 0.002 -0.001
H -0.635 -1.427 -0.999 -0.018 0.023 -0.009
H 0.992 0.499 -1.601 0.025 -0.064 0.003
H -0.112 1.510 -0.822 -1.301 3.486 -0.020
H -0.189 1.640 1.833 -0.003 0.005 -0.001
H 1.178 0.606 3.834 -0.001 -0.005 -0.001
H 2.788 -1.295 3.001 0.001 -0.005 0.003

# C=C[C@H](O/C=C\CCl)c1ccc(C(F)(F)F)cc1

30
positions, forces
C 2.484 -0.899 1.987 -0.031 0.041 -0.034
C 2.096 0.374 1.945 0.011 -0.061 0.009
C 1.270 0.991 0.854 0.035 -0.014 -0.022
O 0.192 1.660 1.515 -0.006 0.129 -0.142
C -0.523 2.493 0.711 1.289 0.879 -1.904
C -1.793 2.802 0.973 0.027 0.069 -0.099
C -2.546 2.212 2.108 0.028 -0.016 0.016
Cl -3.720 0.972 1.519 0.003 0.001 0.006
C 0.766 0.007 -0.170 0.008 -0.016 0.003
C 1.530 -0.270 -1.301 -0.021 -0.010 -0.004
C 1.100 -1.207 -2.232 0.016 0.024 0.018
C -0.107 -1.866 -2.032 -0.023 0.018 0.044
C -0.609 -2.837 -3.057 -0.016 -0.021 -0.037
F -1.300 -3.838 -2.501 0.003 0.001 0.007
F 0.389 -3.384 -3.761 -0.017 0.013 0.008
F -1.428 -2.245 -3.940 0.023 -0.007 0.013
C -0.884 -1.589 -0.910 0.017 -0.006 -0.034
C -0.444 -0.657 0.020 -0.003 -0.019 -0.022
H 2.212 -1.603 1.213 0.001 0.004 0.008
H 3.088 -1.262 2.804 0.019 -0.009 0.021
H 2.376 1.059 2.735 0.001 0.013 0.005
H 1.876 1.750 0.341 -0.024 -0.003 0.015
H 0.064 2.946 -0.223 -1.338 -1.022 2.130
H -2.296 3.493 0.314 -0.003 -0.008 0.013
H -1.888 1.703 2.804 -0.015 0.007 -0.013
H -3.143 2.949 2.635 0.006 -0.002 -0.013
H 2.469 0.246 -1.453 0.005 0.003 -0.001
H 1.696 -1.424 -3.105 0.009 -0.003 -0.011
H -1.824 -2.101 -0.764 0.003 0.007 0.004
H -1.049 -0.436 0.887 -0.009 0.005 0.013

# NC[C@H](Br)CO

14
positions, forces
N 0.650 1.103 -1.054 -3.927 -1.790 0.987
C 0.536 0.891 0.395 -0.074 -0.027 0.011
C -0.603 -0.074 0.688 0.007 0.010 0.023
Br -0.712 -0.277 2.626 0.004 -0.004 -0.004
C -0.417 -1.451 0.069 0.010 -0.013 0.004
O -0.584 -1.407 -1.331 0.015 0.022 -0.018
H 1.462 1.512 -1.255 4.048 1.918 -1.014
H -0.078 1.727 -1.377 -0.060 -0.084 0.024
H 1.464 0.439 0.745 0.008 0.001 -0.007
H 0.387 1.815 0.959 -0.001 -0.017 -0.020
H -1.562 0.342 0.386 0.001 -0.001 0.001
H 0.571 -1.833 0.350 -0.005 0.005 -0.001
H -1.165 -2.135 0.461 -0.005 0.002 -0.001
H -0.019 -0.686 -1.643 -0.020 -0.023 0.013

# CN(/C=C\N)Cc1ccncc1

25
positions, forces
C 0.023 1.958 1.041 -0.016 0.013 -0.004
N -0.800 0.908 0.465 -0.001 0.001 0.021
C -2.167 1.043 0.836 0.008 -0.011 -0.065
C -3.138 0.524 0.075 -0.183 -0.028 0.146
N -2.894 -0.210 -1.083 -6.941 -1.494 3.046
C -0.273 -0.418 0.774 0.011 -0.010 -0.019
C 0.996 -0.736 0.025 0.008 0.017 -0.014
C 1.920 -1.638 0.544 -0.031 0.001 0.013
C 3.055 -1.949 -0.192 0.014 -0.007 -0.001
N 3.333 -1.425 -1.388 0.015 -0.005 -0.010
C 2.446 -0.555 -1.876 -0.025 0.009 0.003
C 1.279 -0.182 -1.220 0.024 -0.016 0.004
H 0.027 1.918 2.139 0.005 0.004 -0.004
H 1.049 1.859 0.689 0.005 -0.003 0.003
H -0.358 2.928 0.728 0.003 -0.008 0.007
H -2.406 1.557 1.760 -0.005 0.005 0.005
H -4.170 0.592 0.389 0.043 0.004 0.010
H -2.103 -0.016 -1.442 7.143 1.581 -3.245
H -3.632 -0.165 -1.764 -0.063 -0.053 0.083
H -0.092 -0.536 1.852 -0.004 -0.004 0.010
H -1.032 -1.150 0.493 -0.003 -0.001 0.005
H 1.761 -2.096 1.511 0.004 0.004 0.004
H 3.781 -2.651 0.198 -0.002 0.001 0.001
H 2.681 -0.131 -2.844 0.004 0.000 0.002
H 0.607 0.540 -1.660 -0.014 0.004 -0.002

# COC(=O)C/N=C(\C)OC

21
positions, forces
C 0.934 -3.342 -1.491 0.025 0.005 -0.017
O 1.163 -2.492 -0.363 -0.009 0.029 0.012
C 0.553 -1.298 -0.435 0.038 -0.022 0.057
O -0.114 -0.942 -1.369 -0.028 0.010 -0.035
C 0.797 -0.504 0.833 -0.012 -0.047 -0.008
N 0.545 0.903 0.673 0.010 0.047 0.000
C -0.655 1.308 0.603 -0.076 0.096 -0.063
C -1.934 0.535 0.689 -0.744 5.391 -2.861
O -0.914 2.615 0.413 0.034 0.024 -0.006
C 0.225 3.457 0.255 -0.013 -0.021 0.030
H 1.478 -4.255 -1.282 0.001 -0.011 -0.003
H -0.128 -3.544 -1.604 -0.014 -0.001 -0.003
H 1.306 -2.873 -2.398 -0.008 -0.004 0.009
H 1.834 -0.654 1.125 -0.021 -0.003 -0.003
H 0.185 -0.974 1.612 -0.011 -0.007 0.004
H -2.294 0.337 -0.318 -0.014 0.107 -0.046
H -2.678 1.124 1.217 -0.021 0.080 -0.048
H -1.814 -0.303 1.133 0.851 -5.685 3.010
H -0.174 4.453 0.097 -0.006 0.020 -0.006
H 0.848 3.428 1.146 0.004 -0.001 -0.003
H 0.819 3.137 -0.597 0.012 -0.009 -0.018

# C#CC[C@H](C=C)S/C=C\Cl

19
positions, forces
C -2.620 -0.382 2.380 0.013 -0.010 -0.035
C -2.249 -0.685 1.274 -0.004 0.009 0.030
C -1.783 -1.048 -0.063 -0.011 0.008 -0.025
C -0.374 -0.528 -0.383 -0.022 0.004 0.005
C 0.654 -1.030 0.573 0.034 -0.023 -0.017
C 1.731 -1.719 0.193 -0.034 0.019 -0.003
S -0.459 1.298 -0.376 -0.009 0.018 0.009
C 1.135 1.651 -0.977 0.101 -0.030 -0.027
C 1.547 2.868 -1.331 2.489 0.597 -0.893
Cl 0.519 4.246 -1.253 0.054 -0.028 -0.011
H -2.953 -0.107 3.349 -0.005 0.002 0.011
H -2.483 -0.661 -0.806 0.011 -0.007 0.015
H -1.771 -2.134 -0.157 0.005 -0.001 -0.002
H -0.126 -0.841 -1.398 0.006 -0.005 -0.005
H 0.486 -0.797 1.617 -0.003 0.001 0.009
H 2.457 -2.069 0.912 0.005 -0.001 0.003
H 1.907 -1.955 -0.849 0.003 0.004 0.011
H 1.835 0.827 -1.026 -0.009 0.006 0.003
H 2.646 3.090 -1.714 -2.624 -0.563 0.922